## Conformers, calculated (gas phase, atoms numbered as in the SMILES, hydrogens last, ±0.004 eV)

### O=CNC(=O)NOC(F)(F)F

conformer  shape                                                                                                                    ΔE (eV)
1          O1-C2-N3-C4 3°; C2-N3-C4-O5 168°; N3-C4-N6-O7 162°; C4-N6-O7-C8 113°; N6-O7-C8-F9 -179°; hydrogen bond N6-H···O1 1.93 Å  0.000
2          O1-C2-N3-C4 -179°; C2-N3-C4-O5 1°; N3-C4-N6-O7 -26°; C4-N6-O7-C8 125°; N6-O7-C8-F9 -62°                                  0.013
3          O1-C2-N3-C4 180°; C2-N3-C4-O5 3°; N3-C4-N6-O7 25°; C4-N6-O7-C8 86°; N6-O7-C8-F9 179°                                     0.119
4          O1-C2-N3-C4 -176°; C2-N3-C4-O5 4°; N3-C4-N6-O7 168°; C4-N6-O7-C8 115°; N6-O7-C8-F9 -58°                                  0.161

14
O=CNC(=O)NOC(F)(F)F conformer 1, 0.000 eV
O -1.2097 -1.6613 -1.5810
C -0.7043 -0.8457 -2.3202
N 0.1430 0.1566 -1.9314
C 0.6600 0.4247 -0.6475
O 1.5549 1.2084 -0.4934
N -0.0203 -0.2362 0.3521
O 0.6966 -0.3068 1.5461
C 0.0655 0.4427 2.5040
F 0.8092 0.3484 3.5848
F -1.1496 -0.0221 2.7687
F -0.0529 1.7108 2.1549
H -0.8827 -0.8392 -3.4012
H 0.5551 0.7361 -2.6446
H -0.4648 -1.1163 0.1088

14
O=CNC(=O)NOC(F)(F)F conformer 2, 0.013 eV
O 1.0568 0.6896 3.2256
C 1.0319 1.1922 2.1336
N 0.5758 0.5030 1.0170
C 0.5687 1.0669 -0.2336
O 0.9578 2.1753 -0.5022
N -0.0160 0.2790 -1.2380
O 0.0246 -1.1129 -0.9921
C -1.2509 -1.6165 -1.0689
F -2.0438 -1.0817 -0.1523
F -1.1431 -2.9092 -0.8500
F -1.7921 -1.4119 -2.2563
H 1.3526 2.2110 1.9026
H 0.2666 -0.4458 1.1513
H 0.4110 0.4610 -2.1367

14
O=CNC(=O)NOC(F)(F)F conformer 3, 0.119 eV
O 0.7200 -1.0398 3.2088
C 0.1635 -0.1867 2.5690
N 0.4498 0.0330 1.2298
C -0.1851 1.0052 0.4945
O -0.9942 1.7892 0.9233
N 0.2593 1.1101 -0.8253
O 0.8288 -0.0308 -1.4158
C -0.1221 -0.8464 -1.9789
F 0.5208 -1.8600 -2.5054
F -0.8009 -0.2074 -2.9254
F -0.9984 -1.2864 -1.0870
H -0.6042 0.4881 2.9557
H 1.1468 -0.5537 0.8000
H -0.3843 1.5857 -1.4432

14
O=CNC(=O)NOC(F)(F)F conformer 4, 0.161 eV
O -1.1785 -0.9203 -3.6990
C -0.7539 -0.1672 -2.8626
N -0.3543 -0.6087 -1.6094
C 0.0655 0.2607 -0.6151
O 0.0708 1.4545 -0.7038
N 0.4295 -0.4601 0.5406
O 1.1098 0.3495 1.4592
C 0.3530 0.4726 2.5954
F -0.8397 0.9839 2.3500
F 0.1792 -0.6975 3.1989
F 1.0251 1.2740 3.3917
H -0.6328 0.9115 -2.9900
H -0.4896 -1.5887 -1.4161
H 1.0160 -1.2644 0.3603

### COC(=O)c1cc(O[C@@H](C(C)=O)C(F)F)nc(C#CC(F)F)c1C

conformer  shape                                                                                      ΔE (eV)
1          C1-O2-C3-O4 1°; O2-C3-C5-C6 22°; C6-C7-O8-C9 174°; C7-O8-C9-C10 81°; O8-C9-C10-C11 9°      0.000
2          C1-O2-C3-O4 1°; O2-C3-C5-C6 -151°; C6-C7-O8-C9 175°; C7-O8-C9-C10 80°; O8-C9-C10-C11 11°   0.037
3          C1-O2-C3-O4 -1°; O2-C3-C5-C6 -17°; C6-C7-O8-C9 172°; C7-O8-C9-C10 134°; O8-C9-C10-C11 -7°  0.055
4          C1-O2-C3-O4 1°; O2-C3-C5-C6 22°; C6-C7-O8-C9 172°; C7-O8-C9-C10 110°; O8-C9-C10-C11 -63°   0.104
5          C1-O2-C3-O4 1°; O2-C3-C5-C6 22°; C6-C7-O8-C9 -175°; C7-O8-C9-C10 154°; O8-C9-C10-C11 174°  0.125

### COC(=O)CN(C=O)C[SiH3]

conformer  shape                                                                                      ΔE (eV)
1          C1-O2-C3-O4 0°; O2-C3-C5-N6 -168°; C3-C5-N6-C7 79°; C5-N6-C7-O8 3°; C5-N6-C9-Si10 63°      0.000
2          C1-O2-C3-O4 1°; O2-C3-C5-N6 -175°; C3-C5-N6-C7 -106°; C5-N6-C7-O8 179°; C5-N6-C9-Si10 84°  0.027
3          C1-O2-C3-O4 -1°; O2-C3-C5-N6 165°; C3-C5-N6-C7 91°; C5-N6-C7-O8 -175°; C5-N6-C9-Si10 74°   0.030
4          C1-O2-C3-O4 0°; O2-C3-C5-N6 -25°; C3-C5-N6-C7 102°; C5-N6-C7-O8 -176°; C5-N6-C9-Si10 -85°  0.054

### C=CCc1cccc(C(F)F)c1

conformer  shape                                                    ΔE (eV)
1          C1-C2-C3-C4 -1°; C2-C3-C4-C5 90°; C7-C8-C9-F10 32°       0.000
2          C1-C2-C3-C4 -120°; C2-C3-C4-C5 -117°; C7-C8-C9-F10 -29°  0.003
3          C1-C2-C3-C4 -118°; C2-C3-C4-C5 58°; C7-C8-C9-F10 -146°   0.004
4          C1-C2-C3-C4 121°; C2-C3-C4-C5 -69°; C7-C8-C9-F10 -145°   0.007

### C#CCC(=O)O[C@@H](C)Cc1ccc(C#N)cc1

conformer  shape                                                                                          ΔE (eV)
1          C2-C3-C4-O5 140°; C3-C4-O6-C7 179°; C4-O6-C7-C8 135°; O6-C7-C9-C10 60°; C7-C9-C10-C11 88°      0.000
2          C2-C3-C4-O5 110°; C3-C4-O6-C7 177°; C4-O6-C7-C8 158°; O6-C7-C9-C10 168°; C7-C9-C10-C11 -76°    0.009
3          C2-C3-C4-O5 118°; C3-C4-O6-C7 178°; C4-O6-C7-C8 159°; O6-C7-C9-C10 170°; C7-C9-C10-C11 -75°    0.010
4          C2-C3-C4-O5 141°; C3-C4-O6-C7 -178°; C4-O6-C7-C8 83°; O6-C7-C9-C10 -63°; C7-C9-C10-C11 -101°   0.014
5          C2-C3-C4-O5 -106°; C3-C4-O6-C7 -176°; C4-O6-C7-C8 157°; O6-C7-C9-C10 170°; C7-C9-C10-C11 -74°  0.020

### CC(=O)NCC(=O)OC[SiH3]

conformer  shape                                                                                        ΔE (eV)
1          C1-C2-N4-C5 180°; C2-N4-C5-C6 -180°; N4-C5-C6-O7 0°; C5-C6-O8-C9 -180°; C6-O8-C9-Si10 -179°  0.000
2          C1-C2-N4-C5 179°; C2-N4-C5-C6 -177°; N4-C5-C6-O7 1°; C5-C6-O8-C9 180°; C6-O8-C9-Si10 -86°    0.015
3          C1-C2-N4-C5 168°; C2-N4-C5-C6 -82°; N4-C5-C6-O7 -9°; C5-C6-O8-C9 179°; C6-O8-C9-Si10 180°    0.039
4          C1-C2-N4-C5 -168°; C2-N4-C5-C6 77°; N4-C5-C6-O7 12°; C5-C6-O8-C9 -179°; C6-O8-C9-Si10 -87°   0.050
5          C1-C2-N4-C5 172°; C2-N4-C5-C6 -68°; N4-C5-C6-O7 167°; C5-C6-O8-C9 178°; C6-O8-C9-Si10 -173°  0.086